Reaction enthalpies from bond strengths (calculated, isolated molecules, 298.15 K, bond dissociation enthalpies in kJ/mol, from a machine-learned potential, ±2 kJ/mol):

C=CC(OCC=CSC)C(C)(C)C + methane (C) → ethane (CC) + C=CC(OCC=CSC)C(C)C; broken C-C in C=CC(OCC=CSC)C(C)(C)C 370.9, C-H in methane (C) 438.0; formed C-C in ethane (CC) 376.5, C-H in C=CC(OCC=CSC)C(C)C 411.5; ΔH 808.9 - 788.0 = 20.9 kJ/mol